Calculated positions (Å), a relaxed molecule. Atoms in the order of the SMILES, hydrogens last

atom x y z
O1 2.061 -1.076 1.713
C2 1.355 -0.109 1.852
C3 0.251 0.256 0.886
C4 0.364 1.721 0.482
O5 0.489 2.667 1.216
N6 0.302 1.766 -0.895
C7 0.172 0.528 -1.506
O8 0.047 0.351 -2.689
C9 0.237 -0.533 -0.419
C10 -0.907 -1.512 -0.557
O11 -2.102 -0.791 -0.290
H12 1.473 0.576 2.704
H13 -0.699 0.166 1.422
H14 0.315 2.631 -1.411
H15 1.178 -1.074 -0.535
H16 -0.905 -1.911 -1.572
H17 -0.779 -2.332 0.153
H18 -2.852 -1.324 -0.553

SMILES: O=C[C@H]1C(=O)NC(=O)[C@@H]1CO